## Computed bonds broken and formed (gas phase, 298.15 K, bond dissociation enthalpies in kcal/mol, ±0.5 kcal/mol)

O=C(F)CC1CCC1 + ammonia (N) -> aminomethylcyclobutane (NCC1CCC1) + O=CF: ΔH 17.7 kcal/mol
  broken: C-C in O=C(F)CC1CCC1 96.3, N-H in ammonia (N) 107.2
  formed: C-N in aminomethylcyclobutane (NCC1CCC1) 84.6, C-H in O=CF 101.2